Binding of pairs of molecules (calculated, gas phase, best geometry found, against the relaxed molecules far apart, ±0.1 kcal/mol)

{"pair": "[SiH3]C1CCCC1 with c1ccncc1 (pyridine)", "energy_gained_on_contact_kcal_per_mol": 4.3}
{"pair": "N=C(N)CCl with CC(N)=O (acetamide)", "energy_gained_on_contact_kcal_per_mol": 9.1}
{"pair": "C[C@@H](O)N(C)C with c1ccccc1 (benzene)", "energy_gained_on_contact_kcal_per_mol": 3.7}
{"pair": "C#COC with CCO (ethanol)", "energy_gained_on_contact_kcal_per_mol": 4.5}
{"pair": "CN (methylamine) with [SiH4]", "energy_gained_on_contact_kcal_per_mol": 3.1}
{"pair": "CP(C)CCCl with C1CCOC1 (tetrahydrofuran)", "energy_gained_on_contact_kcal_per_mol": 5.0}
{"pair": "CC1=C[C@@H]1C with Fc1ccccc1 (fluorobenzene)", "energy_gained_on_contact_kcal_per_mol": 3.1}
{"pair": "NC(N)=O (urea) with [H][H] (hydrogen)", "energy_gained_on_contact_kcal_per_mol": 1.2}